Enthalpies of isomers, computed (gas phase, 298.15 K)

C10H6F3NO (±3 kJ/mol)

isomer	enthalpy above the lowest of these (kJ/mol)
O=Cc1ccc2c(C(F)(F)F)c[nH]c2c1	3.7
Fc1ccc(-c2cc(C(F)F)no2)cc1	190.5
FC(F)(F)c1ccc(-c2cnco2)cc1	43.3
O=Cc1cccc2cc(C(F)(F)F)[nH]c12	0.0
FC(F)(F)Oc1ccc2ccncc2c1	16.8
FC(F)(F)c1ccc(-c2ccno2)cc1	139.6
N#C[C@H]1O[C@@H]1c1ccc(C(F)(F)F)cc1	163.8
N#C/C=C/c1cccc(OC(F)(F)F)c1	92.3
FC(F)(F)c1cccnc1-c1ccco1	97.0
FC(F)(F)c1cc(-c2ccccc2)no1	162.0

C13H17NO (±1 kJ/mol)

isomer	enthalpy above the lowest of these (kJ/mol)
CN(/C=C/Oc1ccccc1)CC1CC1	0.0
CN(/C=C\Oc1ccccc1)CC1CC1	2.6

C7H13NOS (±0.8 kJ/mol)

isomer	enthalpy above the lowest of these (kJ/mol)
NC(=O)[C@@H]1CC[C@@H](S)CC1	0.0
NC(=O)[C@@H]1CC[C@H](S)CC1	4.0